Tautomers (calculated, isolated molecules, 298.15 K, from a machine-learned potential, ±3 kJ/mol):

tautomer A: tautomer B | ΔH (A to B) (kJ/mol) | ΔG (A to B) (kJ/mol)
CC(C)(C)CN=C(O)c1cccc(CN)c1: CC(C)(C)CNC(=O)c1cccc(CN)c1 | -57 | -56
C=C(O)Nc1ccc2ccc(CN)cc2n1: CC(=O)Nc1ccc2ccc(CN)cc2n1 | -83 | -87
CC(O)=Nc1ccc2ccc(CN)cc2n1: CC(=O)Nc1ccc2ccc(CN)cc2n1 | -21 | -25
C=C(O)N=c1ccc2ccc(CN)cc2[nH]1: CC(=O)Nc1ccc2ccc(CN)cc2n1 | -117 | -121
CC(=O)N=c1ccc2ccc(CN)cc2[nH]1: CC(=O)Nc1ccc2ccc(CN)cc2n1 | -46 | -47
CC(C)N1CCC(=C(O)O)SC1: CC(C)N1CCC(C(=O)O)SC1 | -76 | -72